A molecule relaxed and distorted: calculated positions (Å); atoms in the order of the SMILES, hydrogens last

CC(C)[C@H]1CC[C@H](S(C)(=O)=O)C1

8.047 eV higher:
atom x y z
C1 3.198 -0.698 0.916
C2 2.160 -0.298 -0.390
C3 2.408 -1.358 -1.454
C4 0.734 -0.219 0.143
C5 0.629 0.909 1.284
C6 -0.874 0.867 1.160
C7 -1.341 0.864 -0.191
S8 -2.778 -0.279 -0.530
C9 -4.130 0.427 0.384
O10 -3.066 -0.088 -2.088
O11 -2.275 -1.473 0.049
C12 -0.002 0.154 -0.976
H13 3.129 -0.160 1.480
H14 4.146 -0.817 0.399
H15 2.969 -1.820 1.208
H16 2.619 0.766 -0.536
H17 2.001 -0.960 -2.343
H18 3.508 -1.235 -1.675
H19 2.080 -2.225 -1.175
H20 0.621 -1.251 0.388
H21 0.909 0.612 2.137
H22 1.030 1.861 0.941
H23 -1.219 0.172 1.746
H24 -1.273 1.792 1.617
H25 -1.592 1.749 -0.793
H26 -3.832 0.551 1.414
H27 -4.248 1.506 -0.142
H28 -4.957 -0.226 0.173
H29 -0.379 -0.482 -1.711
H30 0.553 1.008 -1.512

Relaxed:
atom x y z
C1 3.176 -0.730 0.842
C2 2.288 -0.301 -0.320
C3 2.450 -1.270 -1.487
C4 0.827 -0.194 0.107
C5 0.552 0.818 1.220
C6 -0.970 0.974 1.199
C7 -1.349 0.855 -0.290
S8 -2.723 -0.243 -0.564
C9 -4.052 0.506 0.330
O10 -3.056 -0.203 -1.959
O11 -2.427 -1.505 0.058
C12 -0.108 0.280 -1.010
H13 3.137 -0.022 1.668
H14 4.215 -0.814 0.522
H15 2.863 -1.706 1.218
H16 2.605 0.695 -0.651
H17 1.883 -0.953 -2.362
H18 3.497 -1.350 -1.779
H19 2.103 -2.265 -1.204
H20 0.486 -1.180 0.445
H21 0.917 0.502 2.196
H22 1.036 1.766 0.969
H23 -1.417 0.151 1.757
H24 -1.315 1.909 1.637
H25 -1.660 1.804 -0.725
H26 -3.804 0.551 1.386
H27 -4.243 1.493 -0.080
H28 -4.912 -0.141 0.172
H29 -0.371 -0.504 -1.718
H30 0.373 1.082 -1.574